Distorted molecules, calculated positions (Å) and forces (eV/Å, ±0.009). Atoms in the order of the SMILES, hydrogens last

CC(=O)N[C@@H](CCF)C(=O)O

Energy above the relaxed shape: 0.567 eV

21
positions, forces
C 2.562 -1.903 1.049 -5.369 5.147 6.054
C 1.200 -1.530 0.411 1.067 -0.810 -0.500
O 0.514 -2.419 -0.092 -0.214 0.085 0.055
N 0.831 -0.235 0.343 0.211 -0.059 0.224
C -0.453 0.182 -0.210 -0.030 -0.029 0.083
C -0.812 1.562 0.312 0.005 -0.026 0.018
C -2.252 1.924 0.039 -0.012 0.008 -0.019
F -3.081 1.034 0.716 0.004 0.005 0.002
C -0.408 0.152 -1.746 0.024 -0.035 0.004
O -0.522 1.141 -2.420 -0.003 0.019 -0.009
O -0.236 -1.054 -2.278 -0.003 0.006 0.007
H 3.004 -0.942 1.465 -0.003 -1.267 -0.754
H 3.127 -2.402 0.462 3.714 -3.295 -3.891
H 2.255 -2.463 1.987 0.611 0.245 -1.235
H 1.441 0.471 0.715 0.018 -0.008 -0.032
H -1.195 -0.548 0.118 -0.013 0.001 -0.006
H -0.646 1.584 1.390 -0.001 0.003 -0.003
H -0.174 2.309 -0.160 0.006 0.017 -0.007
H -2.487 1.860 -1.021 -0.004 0.001 0.011
H -2.475 2.924 0.405 0.000 -0.006 0.000
H -0.112 -1.715 -1.562 -0.007 -0.003 -0.001

C=CC/C=C\c1ccco1

Energy above the relaxed shape: 5.360 eV

20
positions, forces
C -1.312 2.191 0.798 2.355 -1.078 1.127
C -1.331 1.151 1.762 0.831 2.743 -3.458
C -0.106 0.238 1.918 -1.768 -2.548 1.175
C 1.154 0.614 1.277 1.956 -0.772 -4.951
C 1.641 0.158 -0.025 -8.692 -0.528 6.442
C 0.842 -0.693 -0.906 2.754 2.380 -0.159
C -0.465 -0.981 -1.274 -2.380 13.591 17.076
C -0.479 -1.742 -2.168 -3.860 -14.411 -14.324
C 0.764 -2.139 -2.574 3.580 2.460 -0.034
O 1.717 -1.175 -1.817 -3.477 -3.835 -1.327
H -0.325 2.480 0.178 -2.273 -1.051 1.588
H -2.093 2.937 0.688 -0.237 -0.487 0.072
H -2.293 0.971 2.241 0.543 -0.217 0.274
H -0.470 -0.874 1.541 1.063 2.541 1.069
H 0.161 0.184 3.025 -0.740 -0.290 -1.139
H 1.793 1.358 1.728 -0.018 -0.046 0.383
H 2.488 0.505 -0.319 5.269 1.783 -2.033
H -1.417 -0.423 -0.557 2.955 -2.009 -2.543
H -1.488 -2.376 -2.542 2.929 2.010 0.699
H 1.336 -2.543 -3.400 -0.793 -0.237 0.062

COC(=O)/C=C/C=C/CC(=O)O

Energy above the relaxed shape: 0.328 eV

22
positions, forces
C 0.144 -4.100 -3.214 -0.365 0.843 0.529
O 0.564 -3.200 -2.120 3.839 -5.170 -2.181
C -0.204 -2.286 -1.791 -2.686 3.181 1.139
O -1.273 -2.094 -2.318 -0.931 0.495 -0.163
C 0.368 -1.491 -0.689 -0.172 0.394 0.245
C -0.290 -0.424 -0.213 0.042 -0.024 0.008
C 0.200 0.413 0.862 -0.001 0.019 0.009
C -0.472 1.479 1.313 -0.005 -0.017 -0.006
C 0.008 2.344 2.428 -0.010 0.034 0.009
C -0.019 3.810 2.076 -0.010 0.001 0.000
O -0.537 4.292 1.105 0.002 0.006 0.000
O 0.604 4.548 3.017 0.009 -0.021 0.006
H 0.924 -4.828 -3.401 0.214 0.233 0.358
H -0.780 -4.591 -2.920 0.044 0.041 -0.003
H -0.041 -3.499 -4.100 0.000 -0.016 0.045
H 1.325 -1.801 -0.293 0.010 0.010 0.009
H -1.244 -0.170 -0.662 0.001 -0.015 -0.009
H 1.155 0.149 1.305 0.002 0.004 0.000
H -1.418 1.747 0.856 0.011 0.003 0.004
H -0.627 2.232 3.312 -0.003 0.001 0.002
H 1.017 2.079 2.740 0.019 -0.012 0.005
H 0.529 5.468 2.734 -0.007 0.011 -0.007

O=C(Br)CF

Energy above the relaxed shape: 2.640 eV

7
positions, forces
O -0.076 0.971 -1.593 0.897 -0.217 7.392
C -0.020 0.752 -0.248 -3.203 3.124 -9.817
Br -0.820 2.053 0.923 0.815 -0.725 -0.177
C 0.122 -0.624 0.066 -3.162 -0.388 7.657
F 0.510 -1.391 -0.832 1.137 -3.004 -4.393
H -1.002 -1.113 0.696 3.143 1.718 -1.907
H 0.867 -0.603 0.838 0.374 -0.509 1.245

O=C(C[SiH3])OC(=O)C[N+](=O)[O-]

Energy above the relaxed shape: 0.561 eV

18
positions, forces
O 0.746 -0.638 -1.048 -0.055 0.027 0.057
C -0.084 -0.488 -0.197 -0.016 -0.116 -0.101
C -0.878 -1.546 0.474 0.026 0.008 -0.004
Si -2.593 -1.751 -0.298 -0.018 -0.007 -0.024
O -0.493 0.760 0.240 0.026 0.018 0.069
C 0.236 1.896 0.015 -0.259 0.368 -0.313
O -0.309 2.953 0.107 -0.076 0.009 0.061
C 1.705 1.807 -0.340 -1.146 0.614 -0.012
N 2.386 0.897 0.547 7.493 -1.111 -4.616
O 3.595 0.563 0.086 -3.628 1.221 1.028
O 2.010 0.510 1.569 -2.445 -0.864 3.686
H -1.005 -1.298 1.526 -0.008 0.000 0.011
H -0.339 -2.485 0.375 -0.001 -0.004 0.000
H -3.383 -0.527 -0.094 0.002 0.003 0.006
H -2.439 -2.019 -1.738 0.001 0.000 0.009
H -3.244 -2.895 0.363 0.004 0.004 0.004
H 1.847 1.499 -1.369 0.111 -0.155 0.137
H 2.133 2.793 -0.175 -0.014 -0.015 0.000

C=CC/C(=N\CCc1ccccc1)OC

Energy above the relaxed shape: 11.673 eV

32
positions, forces
C 2.046 -1.374 2.625 -2.444 -0.649 -3.008
C 1.704 -1.839 1.284 2.514 3.439 9.178
C 0.659 -1.379 0.528 -6.754 -3.127 6.766
C -0.325 -0.374 1.356 -1.396 -31.441 -3.414
N -0.336 0.668 1.433 -3.045 24.794 4.267
C 0.661 1.472 1.082 -0.796 -7.827 -15.365
C 0.197 2.350 -0.267 2.684 -6.311 0.325
C -0.009 1.434 -1.436 1.355 -2.715 -1.189
C -1.276 0.746 -1.557 -1.525 1.052 -0.491
C -1.615 -0.100 -2.580 20.452 8.019 2.622
C -0.338 -0.452 -3.450 -12.152 -5.021 -1.507
C 0.771 0.090 -3.441 4.317 5.952 6.332
C 1.075 1.004 -2.292 -3.234 0.623 -0.212
O -1.408 -1.315 1.822 1.069 1.757 -1.555
C -2.432 -0.595 2.482 2.750 1.815 1.596
H 2.771 -1.817 3.329 -0.230 0.256 -0.985
H 1.329 -0.626 3.056 0.906 -0.800 -0.181
H 2.376 -2.454 0.945 3.294 -3.672 -2.259
H 0.866 -0.914 -0.225 2.852 5.234 -8.618
H 0.140 -2.288 0.153 -0.476 0.733 0.415
H 0.886 2.078 1.633 4.462 11.310 11.255
H 1.517 0.837 0.694 -0.325 1.140 0.710
H -0.661 2.753 -0.086 -4.965 2.839 1.439
H 0.884 2.984 -0.618 2.843 2.823 -0.320
H -2.124 1.091 -0.945 0.637 -0.089 0.177
H -2.322 -0.511 -2.773 -15.177 -8.411 -3.626
H -0.651 -1.222 -4.266 0.897 1.329 1.306
H 1.550 -0.108 -3.989 3.811 -1.317 -3.331
H 2.024 1.505 -2.221 0.293 -0.025 0.028
H -3.150 -1.320 2.754 -0.672 -0.539 0.762
H -2.924 0.223 1.910 0.557 -0.507 0.076
H -1.775 -0.112 3.363 -2.501 -0.665 -1.196